Relaxed molecules: calculated positions (Å); atoms in the order of the SMILES, hydrogens last

{"atoms": ["C", "C", "C", "O", "C", "C", "O", "C", "C", "C", "C", "C", "C", "H", "H", "H", "H", "H", "H", "H", "H", "H", "H", "H", "H", "H", "H"],
 "positions": [[-0.448, -2.024, -2.137], [0.763, -1.47, -1.401], [0.393, -0.917, -0.035], [1.637, -0.494, 0.571], [1.628, -0.408, 1.916], [2.934, 0.128, 2.424], [0.688, -0.717, 2.6], [-0.57, 0.238, -0.094], [-1.819, 0.145, 0.513], [-2.722, 1.199, 0.436], [-2.378, 2.361, -0.245], [-1.126, 2.467, -0.843], [-0.228, 1.409, -0.77], [-0.154, -2.447, -3.095], [-0.93, -2.811, -1.557], [-1.186, -1.245, -2.321], [1.237, -0.68, -1.986], [1.51, -2.252, -1.255], [-0.034, -1.705, 0.585], [3.01, 1.181, 2.158], [2.972, 0.02, 3.501], [3.764, -0.396, 1.955], [-2.074, -0.752, 1.064], [-3.689, 1.116, 0.913], [-3.077, 3.184, -0.301], [-0.851, 3.371, -1.368], [0.747, 1.496, -1.23]]}

Bonds of each atom but hydrogen, with their lengths:
C1: C2 1.522, H14 1.088, H15 1.090, H16 1.089
C2: C1 1.522, C3 1.519, H17 1.091, H18 1.091
C3: C2 1.519, O4 1.447, C8 1.505, H19 1.090
O4: C3 1.447, C5 1.348
C5: O4 1.348, C6 1.500, O7 1.203
C6: C5 1.500, H20 1.089, H21 1.083, H22 1.088
O7: C5 1.203
C8: C3 1.505, C9 1.392, C13 1.395
C9: C8 1.392, C10 1.390, H23 1.083
C10: C9 1.390, C11 1.390, H24 1.081
C11: C10 1.390, C12 1.392, H25 1.081
C12: C11 1.392, C13 1.390, H26 1.081
C13: C8 1.395, C12 1.390, H27 1.082

Double bond: C5=O7
Aromatic bonds: C8:C9, C8:C13, C9:C10, C10:C11, C11:C12, C12:C13

SMILES: CC[C@@H](OC(C)=O)c1ccccc1

---

{"atoms": ["C", "C", "C", "Cl", "C", "O", "H", "H", "H", "H", "H", "H", "H"],
 "positions": [[-1.027, -1.093, 1.0], [-0.683, -0.102, -0.101], [0.768, 0.32, -0.085], [1.872, -1.053, -0.425], [1.104, 1.393, -1.103], [0.268, 2.016, -1.703], [-0.467, -2.018, 0.885], [-2.089, -1.334, 0.978], [-0.798, -0.68, 1.982], [-0.916, -0.512, -1.083], [-1.275, 0.808, 0.006], [1.063, 0.685, 0.902], [2.181, 1.57, -1.253]]}

Bonds of each atom but hydrogen, with their lengths:
C1: C2 1.521, H7 1.087, H8 1.089, H9 1.090
C2: C1 1.521, C3 1.511, H10 1.089, H11 1.091
C3: C2 1.511, Cl4 1.794, C5 1.517, H12 1.093
Cl4: C3 1.794
C5: C3 1.517, O6 1.203, H13 1.102
O6: C5 1.203

Double bond: C5=O6

SMILES: CC[C@@H](Cl)C=O

---

{"atoms": ["N", "C", "C", "C", "C", "C", "C", "N", "C", "N", "C", "C", "H", "H", "H", "H", "H", "H", "H", "H", "H", "H", "H"],
 "positions": [[5.227, 1.507, -0.935], [4.114, 1.212, -0.809], [2.735, 0.847, -0.652], [2.356, -0.495, -0.715], [1.022, -0.844, -0.569], [0.052, 0.136, -0.357], [-1.391, -0.24, -0.129], [-1.749, -1.446, -0.859], [-1.623, -0.503, 1.358], [-3.03, -0.822, 1.591], [0.442, 1.474, -0.3], [1.774, 1.836, -0.444], [3.108, -1.253, -0.881], [0.712, -1.877, -0.626], [-2.009, 0.627, -0.408], [-1.824, -1.261, -1.85], [-2.655, -1.754, -0.527], [-1.261, 0.356, 1.931], [-1.024, -1.371, 1.638], [-3.153, -1.265, 2.49], [-3.588, 0.021, 1.6], [-0.305, 2.242, -0.145], [2.072, 2.874, -0.403]]}

Bonds of each atom but hydrogen, with their lengths:
N1: C2 1.158
C2: N1 1.158, C3 1.435
C3: C2 1.435, C4 1.396, C12 1.395
C4: C3 1.396, C5 1.387, H13 1.081
C5: C4 1.387, C6 1.395, H14 1.080
C6: C5 1.395, C7 1.509, C11 1.395
C7: C6 1.509, N8 1.454, C9 1.528, H15 1.101
N8: C7 1.454, H16 1.011, H17 1.013
C9: C7 1.528, N10 1.461, H18 1.094, H19 1.091
N10: C9 1.461, H20 1.010, H21 1.011
C11: C6 1.395, C12 1.388, H22 1.083
C12: C3 1.395, C11 1.388, H23 1.081

Triple bond: N1#C2
Aromatic bonds: C3:C4, C3:C12, C4:C5, C5:C6, C6:C11, C11:C12

SMILES: N#Cc1ccc([C@@H](N)CN)cc1

---

{"atoms": ["C", "C", "C", "O", "C", "C", "C", "N", "O", "C", "C", "C", "C", "O", "H", "H", "H", "H", "H", "H", "H", "H", "H", "H", "H"],
 "positions": [[1.307, 0.074, -3.522], [1.172, -0.693, -2.444], [0.36, -0.289, -1.254], [-0.578, -1.344, -1.026], [-1.587, -1.089, -0.174], [-1.82, 0.03, 0.524], [-3.022, 0.061, 1.384], [-3.184, 1.222, 2.083], [-3.826, -0.851, 1.463], [1.213, -0.08, -0.044], [1.82, -0.928, 0.822], [2.512, -0.102, 1.766], [2.273, 1.177, 1.395], [1.477, 1.213, 0.29], [0.807, 1.031, -3.595], [1.922, -0.232, -4.355], [1.674, -1.65, -2.368], [-0.174, 0.64, -1.471], [-2.262, -1.928, -0.087], [-1.17, 0.892, 0.495], [-2.439, 1.887, 2.156], [-3.918, 1.246, 2.767], [1.766, -2.001, 0.8], [3.103, -0.421, 2.607], [2.574, 2.131, 1.786]]}

Bonds of each atom but hydrogen, with their lengths:
C1: C2 1.330, H15 1.082, H16 1.080
C2: C1 1.330, C3 1.496, H17 1.083
C3: C2 1.496, O4 1.430, C10 1.495, H18 1.093
O4: C3 1.430, C5 1.345
C5: O4 1.345, C6 1.339, H19 1.080
C6: C5 1.339, C7 1.478, H20 1.080
C7: C6 1.478, N8 1.365, O9 1.218
N8: C7 1.365, H21 1.001, H22 1.004
O9: C7 1.218
C10: C3 1.495, C11 1.356, O14 1.361
C11: C10 1.356, C12 1.433, H23 1.075
C12: C11 1.433, C13 1.353, H24 1.076
C13: C12 1.353, O14 1.362, H25 1.074
O14: C10 1.361, C13 1.362

Double bonds: C1=C2, C5=C6, C7=O9
Aromatic bonds: C10:C11, C10:O14, C11:C12, C12:C13, C13:O14

SMILES: C=C[C@@H](O/C=C/C(N)=O)c1ccco1

---

{"atoms": ["C", "C", "C", "O", "C", "Cl", "H", "H", "H", "H", "H", "H", "H"],
 "positions": [[-0.759, 1.625, -1.076], [-0.512, 1.034, 0.09], [-0.305, -0.44, 0.259], [-0.496, -1.087, -0.976], [1.099, -0.683, 0.79], [1.357, -2.43, 1.079], [-0.838, 1.045, -1.983], [-0.896, 2.694, -1.134], [-0.443, 1.62, 1.0], [-1.019, -0.816, 1.003], [-0.288, -2.016, -0.846], [1.262, -0.176, 1.736], [1.837, -0.367, 0.058]]}

Bonds of each atom but hydrogen, with their lengths:
C1: C2 1.330, H7 1.079, H8 1.079
C2: C1 1.330, C3 1.498, H9 1.085
C3: C2 1.498, O4 1.407, C5 1.521, H10 1.098
O4: C3 1.407, H11 0.961
C5: C3 1.521, Cl6 1.789, H12 1.086, H13 1.086
Cl6: C5 1.789

Double bond: C1=C2

SMILES: C=C[C@@H](O)CCl

---

{"atoms": ["C", "N", "C", "C", "O", "C", "C", "C", "C", "C", "C", "O", "C", "C", "O", "H", "H", "H", "H", "H", "H", "H", "H", "H", "H", "H", "H", "H"],
 "positions": [[2.856, 0.113, -0.697], [1.735, 0.923, -1.142], [0.82, 1.216, -0.341], [0.638, 0.82, 1.113], [0.92, -0.543, 1.351], [0.063, -1.473, 0.834], [-1.063, -1.174, 0.074], [-1.866, -2.216, -0.388], [-1.558, -3.537, -0.103], [-0.423, -3.823, 0.655], [0.386, -2.8, 1.121], [-0.245, 1.961, -0.876], [-0.465, 3.163, -0.288], [-1.607, 3.875, -0.94], [0.195, 3.569, 0.631], [3.054, 0.176, 0.372], [3.736, 0.429, -1.25], [2.658, -0.928, -0.948], [1.339, 1.379, 1.728], [-0.372, 1.071, 1.438], [-1.325, -0.156, -0.173], [-2.739, -1.98, -0.98], [-2.187, -4.336, -0.466], [-0.169, -4.848, 0.886], [1.266, -3.002, 1.715], [-2.492, 3.243, -0.93], [-1.798, 4.804, -0.416], [-1.357, 4.076, -1.98]]}

Bonds of each atom but hydrogen, with their lengths:
C1: N2 1.453, H16 1.089, H17 1.086, H18 1.089
N2: C1 1.453, C3 1.251
C3: N2 1.251, C4 1.518, O12 1.406
C4: C3 1.518, O5 1.412, H19 1.087, H20 1.090
O5: C4 1.412, C6 1.366
C6: O5 1.366, C7 1.391, C11 1.396
C7: C6 1.391, C8 1.394, H21 1.080
C8: C7 1.394, C9 1.386, H22 1.081
C9: C8 1.386, C10 1.394, H23 1.080
C10: C9 1.394, C11 1.385, H24 1.081
C11: C6 1.396, C10 1.385, H25 1.081
O12: C3 1.406, C13 1.356
C13: O12 1.356, C14 1.495, O15 1.202
C14: C13 1.495, H26 1.088, H27 1.084, H28 1.088
O15: C13 1.202

Double bonds: N2=C3, C13=O15
Aromatic bonds: C6:C7, C6:C11, C7:C8, C8:C9, C9:C10, C10:C11

SMILES: C/N=C(\COc1ccccc1)OC(C)=O